# Conformers, calculated (isolated molecules, atoms numbered as in the SMILES, hydrogens last, from a machine-learned potential, ±0.1 kcal/mol)

## CO[C@H]1CS[C@@]2(Cc3cccc(Br)c3N(C)C)S[C@@H]12

conformer: shape | ΔE (kcal/mol)
- 1: C1-O2-C3-C4 177°; S5-C6-C7-C8 -157°; C6-C7-C8-C9 -94°; C12-C14-N15-C16 -83° | 0.00
- 2: C1-O2-C3-C4 176°; S5-C6-C7-C8 75°; C6-C7-C8-C9 87°; C12-C14-N15-C16 -53° | 0.10
- 3: C1-O2-C3-C4 176°; S5-C6-C7-C8 -63°; C6-C7-C8-C9 -85°; C12-C14-N15-C16 -86° | 0.17
- 4: C1-O2-C3-C4 70°; S5-C6-C7-C8 -49°; C6-C7-C8-C9 95°; C12-C14-N15-C16 -59° | 0.28
- 5: C1-O2-C3-C4 70°; S5-C6-C7-C8 -60°; C6-C7-C8-C9 -84°; C12-C14-N15-C16 -86° | 0.31

## C=C[C@H](Oc1ccncn1)c1c(S(C)(=O)=O)ccc2c1CCS2

- 1: C1-C2-C3-O4 -122°; C2-C3-O4-C5 170°; C3-O4-C5-C6 175°; C2-C3-C11-C12 -101°; C11-C12-S13-C14 -84° | 0.00
- 2: C1-C2-C3-O4 -1°; C2-C3-O4-C5 100°; C3-O4-C5-C6 -172°; C2-C3-C11-C12 -108°; C11-C12-S13-C14 -75° | 1.03
- 3: C1-C2-C3-O4 132°; C2-C3-O4-C5 84°; C3-O4-C5-C6 172°; C2-C3-C11-C12 -109°; C11-C12-S13-C14 71° | 1.51
- 4: C1-C2-C3-O4 -120°; C2-C3-O4-C5 95°; C3-O4-C5-C6 -172°; C2-C3-C11-C12 -108°; C11-C12-S13-C14 -72° | 1.83
- 5: C1-C2-C3-O4 -10°; C2-C3-O4-C5 173°; C3-O4-C5-C6 -12°; C2-C3-C11-C12 -102°; C11-C12-S13-C14 72° | 2.89

## C=C[C@H](N)OC(C)=O

- 1: C1-C2-C3-N4 -16°; C2-C3-N4-H13 -61°; C2-C3-O5-C6 -166°; C3-O5-C6-C7 -178° | 0.00
- 2: C1-C2-C3-N4 -13°; C2-C3-N4-H13 -61°; C2-C3-O5-C6 -80°; C3-O5-C6-C7 -180° | 1.55

## CN(C)[C@H]1CNc2snnc2[C@H]1C(F)F

- 1: C1-N2-C4-C5 51°; C11-C12-C13-F14 53° | 0.00
- 2: C1-N2-C4-C5 50°; C11-C12-C13-F14 -166° | 1.19
- 3: C1-N2-C4-C5 -54°; C11-C12-C13-F14 -66° | 2.08
- 4: C1-N2-C4-C5 -50°; C11-C12-C13-F14 64° | 2.69
- 5: C1-N2-C4-C5 -59°; C11-C12-C13-F14 179° | 2.98

## CN(C)[C@H]1CNc2snnc2[C@@H]1C(F)F

- 1: C1-N2-C4-C5 156°; C11-C12-C13-F14 -70° | 0.00
- 2: C1-N2-C4-C5 64°; C11-C12-C13-F14 173° | 0.85
- 3: C1-N2-C4-C5 158°; C11-C12-C13-F14 173° | 0.93
- 4: C1-N2-C4-C5 142°; C11-C12-C13-F14 162° | 2.59
- 5: C1-N2-C4-C5 77°; C11-C12-C13-F14 164° | 2.97

## C=CC[C@](O)(OC)c1ccc(F)cc1

- 1: C1-C2-C3-C4 -105°; C2-C3-C4-O5 58°; C3-C4-O5-H20 -43°; C3-C4-O6-C7 176°; C3-C4-C8-C9 -104° | 0.00
- 2: C1-C2-C3-C4 122°; C2-C3-C4-O5 -57°; C3-C4-O5-H20 -43°; C3-C4-O6-C7 178°; C3-C4-C8-C9 -106° | 1.83
- 3: C1-C2-C3-C4 -122°; C2-C3-C4-O5 -61°; C3-C4-O5-H20 -55°; C3-C4-O6-C7 -180°; C3-C4-C8-C9 -107° | 1.92
- 4: C1-C2-C3-C4 -129°; C2-C3-C4-O5 176°; C3-C4-O5-H20 174°; C3-C4-O6-C7 54°; C3-C4-C8-C9 106° | 2.22
- 5: C1-C2-C3-C4 100°; C2-C3-C4-O5 51°; C3-C4-O5-H20 -57°; C3-C4-O6-C7 179°; C3-C4-C8-C9 71° | 2.70